Reaction thermochemistry, calculated (isolated molecules, 298.15 K, ±3 kJ/mol)

reaction: type | heat of reaction (kJ/mol) | ΔG (kJ/mol)
O=C(O)c1cc(C(F)(F)F)no1 + nitric acid, O[N+](=O)[O-] ⇌ O=C(O)c1onc(C(F)(F)F)c1[N+](=O)[O-] + water, O: nitration of the aromatic ring with nitric acid | -61 | -51
O=C(O)c1cc(C(F)(F)F)no1 + methanol, CO ⇌ COC(=O)c1cc(C(F)(F)F)no1 + water, O: esterification with methanol | -24 | -19
O=C(O)c1cc(C(F)(F)F)no1 ⇌ FC(F)(F)c1ccon1 + carbon dioxide, O=C=O: loss of carbon dioxide | -39 | -83
O=C(O)c1cc(C(F)(F)F)no1 + chlorine, ClCl ⇌ O=C(O)c1onc(C(F)(F)F)c1Cl + hydrogen chloride, Cl: chlorination of the aromatic ring | -92 | -89
O=C(O)c1cc(C(F)(F)F)on1 ⇌ FC(F)(F)c1ccno1 + carbon dioxide, O=C=O: loss of carbon dioxide | -39 | -83
O=C(O)c1cc(C(F)(F)F)on1 + nitric acid, O[N+](=O)[O-] ⇌ O=C(O)c1noc(C(F)(F)F)c1[N+](=O)[O-] + water, O: nitration of the aromatic ring with nitric acid | -54 | -48
O=C(O)c1cc(C(F)(F)F)on1 + methanol, CO ⇌ COC(=O)c1cc(C(F)(F)F)on1 + water, O: esterification with methanol | -23 | -18
O=C(O)c1cc(F)on1 + methane, C ⇌ Cc1cc(F)on1 + formic acid, O=CO: exchange of groups with methane | 8 | -2
O=C(O)c1cc(F)on1 + nitric acid, O[N+](=O)[O-] ⇌ O=C(O)c1noc(F)c1[N+](=O)[O-] + water, O: nitration of the aromatic ring with nitric acid | -63 | -59
O=C(O)c1cc(F)on1 + methylamine, CN ⇌ CNC(=O)c1cc(F)on1 + water, O: condensation of the acid with methylamine | -50 | -49
O=C(O)c1cc(F)on1 + methanol, CO ⇌ COC(=O)c1cc(F)on1 + water, O: esterification with methanol | -23 | -19